## Calculated geometry and vibrations of COC[C@H](C)OC(=O)CCC(=O)O, C8H14O5 (isolated molecules, Å, at the energy minimum)

Vibrational wavenumbers, cm⁻¹: 15, 44, 49, 60, 89, 97, 111, 161, 209, 228, 233, 253, 291, 310, 339, 403, 448, 508, 535, 575, 625, 640, 652, 711, 829, 852, 896, 945, 960, 982, 986, 1013, 1085, 1107, 1143, 1154, 1166, 1190, 1201, 1211, 1245, 1254, 1271, 1290, 1326, 1377, 1382, 1415, 1419, 1433, 1439, 1459, 1466, 1482, 1499, 1500, 1504, 1510, 1523, 1786, 1818, 2980, 2995, 3027, 3050, 3054, 3067, 3075, 3084, 3121, 3133, 3135, 3142, 3155, 3774
Zero-point energy: 6.106 eV
Entropy at 298.15 K (vibrations below 60 cm^-1 counted as 60): 513.1 J/(mol K)
Rotational constants (GHz): 1.737, 0.323, 0.304

27
COC[C@H](C)OC(=O)CCC(=O)O
H -1.344 2.128 1.573
H -1.584 4.003 -2.274
O -0.710 2.886 -0.763
C -1.302 0.695 -0.021
C 1.723 -1.157 1.003
H 3.020 -2.820 1.475
H -1.840 -0.201 -0.334
H 2.029 -0.596 1.887
H 0.051 3.396 -2.621
C -1.914 1.265 1.239
C 0.257 -0.884 0.780
H -2.938 1.581 1.041
O -0.631 -1.640 1.086
H -2.309 1.826 -1.519
H -0.704 1.235 -2.000
C 1.692 -3.417 -0.049
H 1.591 -5.163 -0.689
O 1.423 -2.943 -1.121
H -0.179 4.710 -1.446
H 2.282 -0.764 0.157
H 1.362 -3.040 2.001
C -1.278 1.667 -1.174
O 0.071 0.317 0.223
O 1.789 -4.744 0.158
C 1.981 -2.636 1.203
H -1.932 0.508 2.019
C -0.603 3.790 -1.837